**Calculated enthalpies of isomers (gas phase, 298.15 K, from a machine-learned potential, ±0.018 eV)**

C6H11FO4S:

{"isomer": "CS(=O)(=O)CC(=O)C[C@H](O)CF", "relative_enthalpy_ev": 0.391}
{"isomer": "C[C@H](CF)OC(=O)CS(C)(=O)=O", "relative_enthalpy_ev": 0.000}

C15H25NO3:

{"isomer": "O/N=C/CCO[C@H]1CC[C@@H]2[C@@H]3CCCO[C@H]3[C@H]2CC1", "relative_enthalpy_ev": 1.050}
{"isomer": "O/N=C/CCO[C@H]1CC[C@@H]2[C@H](CC1)[C@H]1OCCC[C@H]21", "relative_enthalpy_ev": 0.308}
{"isomer": "O/N=C/CCO[C@H]1CC[C@H]2[C@H]3CCCO[C@H]3[C@@H]2CC1", "relative_enthalpy_ev": 0.138}
{"isomer": "O/N=C/CCO[C@H]1CC[C@H]2[C@H](CC1)[C@@H]1OCCC[C@H]21", "relative_enthalpy_ev": 0.000}